Computed conformers (isolated molecules, atoms numbered as in the SMILES, hydrogens last, ±0.1 kcal/mol):

C#C[C@H]1C[C@H]([C@@H](O)P(C)C)C[C@H]1Cc1cccc2cncc(C)c12

conformer: shape | energy above the lowest (kcal/mol)
1: C4-C5-C6-O7 -60°; C5-C6-O7-H31 -172°; C5-C6-P8-C9 177°; C11-C12-C13-C14 -175°; C12-C13-C14-C15 -97° | 0.00
2: C4-C5-C6-O7 168°; C5-C6-O7-H31 59°; C5-C6-P8-C9 170°; C11-C12-C13-C14 -64°; C12-C13-C14-C15 101° | 0.01
3: C4-C5-C6-O7 50°; C5-C6-O7-H31 57°; C5-C6-P8-C9 -177°; C11-C12-C13-C14 -173°; C12-C13-C14-C15 -96° | 0.17
4: C4-C5-C6-O7 48°; C5-C6-O7-H31 172°; C5-C6-P8-C9 -38°; C11-C12-C13-C14 -173°; C12-C13-C14-C15 -97° | 1.78
5: C4-C5-C6-O7 51°; C5-C6-O7-H31 57°; C5-C6-P8-C9 -177°; C11-C12-C13-C14 179°; C12-C13-C14-C15 23° | 2.94

C#C[C@H]1C[C@H]([C@@H](O)P(C)C)C[C@@H]1Cc1cccc2cncc(C)c12

1: C4-C5-C6-O7 61°; C5-C6-O7-H31 -173°; C5-C6-P8-C9 -66°; C11-C12-C13-C14 62°; C12-C13-C14-C15 -97° | 0.00
2: C4-C5-C6-O7 -53°; C5-C6-O7-H31 -173°; C5-C6-P8-C9 175°; C11-C12-C13-C14 63°; C12-C13-C14-C15 -97° | 0.23
3: C4-C5-C6-O7 -55°; C5-C6-O7-H31 70°; C5-C6-P8-C9 -83°; C11-C12-C13-C14 64°; C12-C13-C14-C15 -97° | 1.12
4: C4-C5-C6-O7 56°; C5-C6-O7-H31 169°; C5-C6-P8-C9 74°; C11-C12-C13-C14 60°; C12-C13-C14-C15 -99° | 1.53
5: C4-C5-C6-O7 174°; C5-C6-O7-H31 -171°; C5-C6-P8-C9 -92°; C11-C12-C13-C14 61°; C12-C13-C14-C15 -97° | 1.91

C1CN[C@H]2CC[C@H]3NCC[C@H]3[C@H]2C1

1: C5 on C4 axial; C11 on C12 equatorial; N3 on C4 equatorial; N8 on C7 axial; C10 on C11 equatorial; C13 on C12 axial | 0.00
2: differs in other angles | 3.87
3: differs in other angles | 4.11
4: differs in other angles | 5.28

C1CN[C@H]2CC[C@H]3NCC[C@H]3[C@@H]2C1

1: C5 on C4 equatorial; C11 on C12 equatorial; N3 on C4 equatorial; N8 on C7 axial; C10 on C11 equatorial; C13 on C12 equatorial | 0.00
2: C5 on C4 equatorial; C11 on C12 equatorial; N3 on C4 equatorial; N8 on C7 axial; C10 on C11 equatorial; C13 on C12 equatorial | 0.49
3: differs in other angles | 2.08

C1CN[C@H]2CC[C@H]3NCC[C@@H]3[C@H]2C1

conformer: shape; energy above the lowest (kcal/mol)
1: differs in other angles; 0.00
2: differs in other angles; 0.92
3: differs in other angles; 2.00
4: differs in other angles; 2.42

C1CN[C@H]2CC[C@H]3NCC[C@@H]3[C@@H]2C1

1: differs in other angles; 0.00
2: differs in other angles; 0.81
3: differs in other angles; 5.89